## Calculated tautomers (isolated molecules, 298.15 K, ±1.9 kJ/mol)

tautomer A: tautomer B | ΔH (A to B) (kJ/mol) | ΔG (A to B) (kJ/mol)
- CSC(C)(C)CC(=O)O: CSC(C)(C)C=C(O)O | 84 | 84
- COCC#CCCC(C)=O: COCC#CCC=C(C)O | 40 | 41
- COCC#CCCC(C)=O: C=C(O)CCC#CCOC | 50 | 50
- S=C(CC1CC1)c1ccc(Cl)cc1: SC(=CC1CC1)c1ccc(Cl)cc1 | 2 | -1